Vibrations (computed, gas phase, harmonic)

C[Si](C)(C)[C@@H]1C=CCC[C@@H]1CC#N, C11H19NSi

Harmonic vibrations (cm^-1): 33, 77, 95, 101, 147, 151, 168, 186, 189, 211, 220, 229, 236, 246, 267, 313, 380, 394, 432, 447, 538, 565, 599, 660, 680, 693, 699, 717, 747, 773, 783, 841, 858, 862, 880, 887, 919, 936, 980, 990, 1001, 1054, 1071, 1101, 1132, 1159, 1188, 1217, 1245, 1271, 1286, 1291, 1302, 1307, 1326, 1357, 1375, 1380, 1404, 1426, 1457, 1459, 1462, 1468, 1473, 1478, 1483, 1486, 1503, 1692, 2296, 2989, 3007, 3017, 3024, 3026, 3029, 3040, 3053, 3061, 3093, 3099, 3104, 3105, 3108, 3112, 3117, 3122, 3154, 3175
Zero-point energy: 172.6 kcal/mol
Entropy at 298.15 K (vibrations below 60 cm^-1 counted as 60): 515.1 J/(mol K)
Rotational constants (GHz): 0.758, 0.683, 0.465

NC(=O)c1ccnc(-c2ccncc2)n1, C10H8N4O

Harmonic vibrations (cm^-1): 20, 52, 100, 104, 154, 224, 225, 295, 301, 372, 384, 424, 427, 470, 540, 573, 618, 648, 654, 676, 736, 746, 780, 812, 861, 861, 895, 897, 990, 1007, 1009, 1013, 1017, 1086, 1095, 1099, 1102, 1120, 1204, 1227, 1237, 1256, 1323, 1354, 1399, 1423, 1441, 1479, 1533, 1596, 1605, 1610, 1634, 1646, 1773, 3177, 3180, 3184, 3224, 3226, 3237, 3602, 3747
Zero-point energy: 108.2 kcal/mol
Entropy at 298.15 K (vibrations below 60 cm^-1 counted as 60): 455.1 J/(mol K)
Rotational constants (GHz): 1.442, 0.346, 0.279

C#CC/C(CC=O)=N/C, C7H9NO

Harmonic vibrations (cm^-1): 22, 51, 78, 112, 128, 157, 276, 305, 332, 361, 427, 506, 582, 641, 659, 718, 758, 815, 921, 952, 976, 1015, 1074, 1094, 1150, 1191, 1234, 1276, 1321, 1346, 1417, 1430, 1460, 1469, 1497, 1523, 1727, 1781, 2174, 2938, 3016, 3042, 3043, 3083, 3090, 3120, 3138, 3464
Zero-point energy: 89.9 kcal/mol
Entropy at 298.15 K (vibrations below 60 cm^-1 counted as 60): 422.5 J/(mol K)
Rotational constants (GHz): 2.115, 1.192, 0.914

C=C(C)[C@@H](Cl)CC(C)(C)C, C9H17Cl

Harmonic vibrations (cm^-1): 48, 101, 120, 147, 170, 194, 237, 248, 261, 296, 300, 322, 348, 380, 412, 443, 475, 502, 554, 691, 752, 784, 815, 914, 924, 936, 951, 955, 963, 988, 1026, 1047, 1070, 1076, 1113, 1185, 1226, 1260, 1289, 1307, 1321, 1370, 1377, 1401, 1403, 1417, 1430, 1459, 1479, 1488, 1490, 1494, 1498, 1506, 1515, 1517, 1528, 1699, 3022, 3024, 3029, 3037, 3044, 3080, 3095, 3098, 3101, 3104, 3105, 3111, 3119, 3126, 3134, 3141, 3231
Zero-point energy: 151.3 kcal/mol
Entropy at 298.15 K (vibrations below 60 cm^-1 counted as 60): 451.0 J/(mol K)
Rotational constants (GHz): 1.445, 0.770, 0.645

Fc1ccc([C@@H]2CCC=C[C@H]2Br)cc1, C12H12BrF

Harmonic vibrations (cm^-1): 35, 44, 73, 119, 144, 216, 232, 261, 283, 364, 404, 419, 424, 454, 529, 541, 546, 640, 647, 722, 735, 743, 810, 829, 846, 858, 885, 937, 952, 975, 975, 989, 1003, 1034, 1052, 1095, 1107, 1115, 1168, 1178, 1199, 1218, 1240, 1256, 1266, 1289, 1309, 1323, 1347, 1369, 1378, 1398, 1423, 1453, 1483, 1496, 1553, 1644, 1660, 1694, 3020, 3029, 3041, 3071, 3084, 3091, 3166, 3176, 3184, 3191, 3214, 3216
Zero-point energy: 131.3 kcal/mol
Entropy at 298.15 K (vibrations below 60 cm^-1 counted as 60): 466.5 J/(mol K)
Rotational constants (GHz): 0.807, 0.326, 0.256

O/N=C\c1ccc2cnccc2c1, C10H8N2O

Harmonic vibrations (cm^-1): 32, 98, 158, 182, 237, 280, 386, 392, 425, 426, 466, 504, 537, 594, 626, 681, 683, 791, 795, 807, 811, 841, 908, 928, 934, 949, 953, 983, 991, 993, 1055, 1151, 1167, 1193, 1235, 1283, 1296, 1355, 1367, 1380, 1410, 1428, 1442, 1503, 1528, 1616, 1628, 1672, 1690, 3148, 3168, 3177, 3184, 3193, 3201, 3257, 3837
Zero-point energy: 101.4 kcal/mol
Entropy at 298.15 K (vibrations below 60 cm^-1 counted as 60): 411.1 J/(mol K)
Rotational constants (GHz): 1.965, 0.501, 0.399